Bonds broken and formed (calculated, gas phase, 298.15 K, bond dissociation enthalpies in kJ/mol, from a machine-learned potential, ±2 kJ/mol):

O=C(O)c1cccc(NCS)c1 + hydrogen sulfide, S -> SCS + Nc1cccc(C(=O)O)c1: ΔH 3 kJ/mol
  broken: C-N in O=C(O)c1cccc(NCS)c1 290, S-H in hydrogen sulfide, S 380
  formed: C-S in SCS 282, N-H in Nc1cccc(C(=O)O)c1 385

O=CCNc1cccc(Br)c1 + hydrogen fluoride, F -> O=CF + CNc1cccc(Br)c1: ΔH -2 kJ/mol
  broken: C-C in O=CCNc1cccc(Br)c1 316, F-H in hydrogen fluoride, F 570
  formed: C-F in O=CF 504, C-H in CNc1cccc(Br)c1 384